# Bond strengths of Sc1cc2cccc(-c3ccccc3)c2[nH]1 (computed, isolated molecules, 298.15 K, some bonds left out, ±3 kJ/mol)

bond: radicals formed; bond dissociation enthalpy (kJ/mol)
- S-H: [S]c1cc2cccc(-c3ccccc3)c2[nH]1 + hydrogen atom, [H]; 301.5
- N-H: SC1=Cc2cccc(-c3ccccc3)c2[N]1 + hydrogen atom, [H]; 375.3
- C-S: sulfanyl radical, [SH] + [c]1cc2cccc(-c3ccccc3)c2[nH]1; 396.3
- C-H: Sc1cc2cccc(-c3[c]cccc3)c2[nH]1 + hydrogen atom, [H]; 467.3
- C-H: Sc1cc2cccc(-c3c[c]ccc3)c2[nH]1 + hydrogen atom, [H]; 470.7
- C-H: Sc1cc2cccc(-c3cc[c]cc3)c2[nH]1 + hydrogen atom, [H]; 472.6
- C-H: Sc1cc2c[c]cc(-c3ccccc3)c2[nH]1 + hydrogen atom, [H]; 473.1
- C-H: Sc1cc2cc[c]c(-c3ccccc3)c2[nH]1 + hydrogen atom, [H]; 473.6
- C-H: Sc1cc2[c]ccc(-c3ccccc3)c2[nH]1 + hydrogen atom, [H]; 474.7
- C-H: Sc1[c]c2cccc(-c3ccccc3)c2[nH]1 + hydrogen atom, [H]; 503.6